Calculated reaction thermochemistry (gas phase, 298.15 K, ±0.7 kcal/mol):

{"reaction": "acetylene, C#C + CC1CN(S(C)(=O)=O)CCO1 -> C#CC1CN(S(C)(=O)=O)CCO1 + methane, C", "type": "reverse of the exchange of groups with methane", "reaction_enthalpy_kcal_per_mol": -1.6, "delta_g_kcal_per_mol": -1.7}
{"reaction": "C#CC1OCCN(S(C)(=O)=O)C1Cl + hydrogen chloride, Cl -> C#CC1CN(S(C)(=O)=O)CCO1 + chlorine, ClCl", "type": "reverse of the chlorination of a saturated carbon", "reaction_enthalpy_kcal_per_mol": 31.3, "delta_g_kcal_per_mol": 30.4}
{"reaction": "C#CC1(Cl)CN(S(C)(=O)=O)CCO1 + hydrogen chloride, Cl -> C#CC1CN(S(C)(=O)=O)CCO1 + chlorine, ClCl", "type": "reverse of the chlorination of a saturated carbon", "reaction_enthalpy_kcal_per_mol": 28.9, "delta_g_kcal_per_mol": 28.2}
{"reaction": "C=CC1CN(S(C)(=O)=O)CCO1 -> C#CC1CN(S(C)(=O)=O)CCO1 + hydrogen, [H][H]", "type": "reverse of the hydrogenation of the C#C bond to C=C", "reaction_enthalpy_kcal_per_mol": 43.6, "delta_g_kcal_per_mol": 34.6}
{"reaction": "C#CC1CN(c2ccccc2)C(Cl)CO1 + hydrogen chloride, Cl -> C#CC1CN(c2ccccc2)CCO1 + chlorine, ClCl", "type": "reverse of the chlorination of a saturated carbon", "reaction_enthalpy_kcal_per_mol": 33.4, "delta_g_kcal_per_mol": 32.7}
{"reaction": "C#CC1CN(c2ccccc2)CC(Cl)O1 + hydrogen chloride, Cl -> C#CC1CN(c2ccccc2)CCO1 + chlorine, ClCl", "type": "reverse of the chlorination of a saturated carbon", "reaction_enthalpy_kcal_per_mol": 32.3, "delta_g_kcal_per_mol": 31.8}
{"reaction": "C=CC1CN(c2ccccc2)CCO1 -> C#CC1CN(c2ccccc2)CCO1 + hydrogen, [H][H]", "type": "reverse of the hydrogenation of the C#C bond to C=C", "reaction_enthalpy_kcal_per_mol": 43.2, "delta_g_kcal_per_mol": 34.2}
{"reaction": "C#CC1CN(c2ccccc2Cl)CCO1 + hydrogen chloride, Cl -> C#CC1CN(c2ccccc2)CCO1 + chlorine, ClCl", "type": "reverse of the chlorination of the aromatic ring", "reaction_enthalpy_kcal_per_mol": 28.5, "delta_g_kcal_per_mol": 27.7}
{"reaction": "C#CN1CCOC(Cl)C1 + hydrogen bromide, Br -> C#CN1CCOC(Br)C1 + hydrogen chloride, Cl", "type": "reverse of the exchange of bromine for chlorine", "reaction_enthalpy_kcal_per_mol": -1.7, "delta_g_kcal_per_mol": -1.7}
{"reaction": "C#CN1CC(Br)OCC1Cl + hydrogen chloride, Cl -> C#CN1CCOC(Br)C1 + chlorine, ClCl", "type": "reverse of the chlorination of a saturated carbon", "reaction_enthalpy_kcal_per_mol": 31.7, "delta_g_kcal_per_mol": 31.1}
{"reaction": "C#CN1C=COCC1 + hydrogen bromide, Br -> C#CN1CCOC(Br)C1", "type": "reverse of the loss of hydrogen bromide", "reaction_enthalpy_kcal_per_mol": -14.2, "delta_g_kcal_per_mol": -2.7}
{"reaction": "C#CN1CCOC(Br)C1Cl + hydrogen chloride, Cl -> C#CN1CCOC(Br)C1 + chlorine, ClCl", "type": "reverse of the chlorination of a saturated carbon", "reaction_enthalpy_kcal_per_mol": 31.6, "delta_g_kcal_per_mol": 31.0}
{"reaction": "C#CN1CCOC(C#N)C1Cl + hydrogen chloride, Cl -> C#CN1CCOC(C#N)C1 + chlorine, ClCl", "type": "reverse of the chlorination of a saturated carbon", "reaction_enthalpy_kcal_per_mol": 29.5, "delta_g_kcal_per_mol": 28.8}
{"reaction": "C#CN1CC(Cl)OC(C#N)C1 + hydrogen chloride, Cl -> C#CN1CCOC(C#N)C1 + chlorine, ClCl", "type": "reverse of the chlorination of a saturated carbon", "reaction_enthalpy_kcal_per_mol": 31.0, "delta_g_kcal_per_mol": 30.5}
{"reaction": "C#CN1CCOC(C)C1 + hydrogen cyanide, C#N -> C#CN1CCOC(C#N)C1 + methane, C", "type": "reverse of the exchange of groups with methane", "reaction_enthalpy_kcal_per_mol": -1.7, "delta_g_kcal_per_mol": -1.4}
{"reaction": "C#CN1CCOC(C(N)=O)C1 -> C#CN1CCOC(C#N)C1 + water, O", "type": "reverse of the addition of water to the C≡N bond", "reaction_enthalpy_kcal_per_mol": 24.1, "delta_g_kcal_per_mol": 12.8}
{"reaction": "C=CN1CCOC(C(=O)O)C1 -> C#CN1CCOC(C(=O)O)C1 + hydrogen, [H][H]", "type": "reverse of the hydrogenation of the C#C bond to C=C", "reaction_enthalpy_kcal_per_mol": 47.6, "delta_g_kcal_per_mol": 38.3}
{"reaction": "C#CN1CC(Cl)OC(C(=O)O)C1 + hydrogen chloride, Cl -> C#CN1CCOC(C(=O)O)C1 + chlorine, ClCl", "type": "reverse of the chlorination of a saturated carbon", "reaction_enthalpy_kcal_per_mol": 30.4, "delta_g_kcal_per_mol": 29.8}
{"reaction": "C#CN1CCOC(C(=O)OC)C1 + water, O -> C#CN1CCOC(C(=O)O)C1 + methanol, CO", "type": "reverse of the esterification with methanol", "reaction_enthalpy_kcal_per_mol": 4.2, "delta_g_kcal_per_mol": 2.9}
{"reaction": "C#CN1CCOCC1 + carbon dioxide, O=C=O -> C#CN1CCOC(C(=O)O)C1", "type": "reverse of the loss of carbon dioxide", "reaction_enthalpy_kcal_per_mol": 7.0, "delta_g_kcal_per_mol": 17.8}
{"reaction": "C=CN1CCOC(C(=O)OC)C1 -> C#CN1CCOC(C(=O)OC)C1 + hydrogen, [H][H]", "type": "reverse of the hydrogenation of the C#C bond to C=C", "reaction_enthalpy_kcal_per_mol": 47.1, "delta_g_kcal_per_mol": 37.8}
{"reaction": "C#CN1CCOC(C(=O)OCCl)C1 + hydrogen chloride, Cl -> C#CN1CCOC(C(=O)OC)C1 + chlorine, ClCl", "type": "reverse of the chlorination of a saturated carbon", "reaction_enthalpy_kcal_per_mol": 27.3, "delta_g_kcal_per_mol": 26.4}
{"reaction": "C#CN1CCOC(C(=O)OC)C1Cl + hydrogen chloride, Cl -> C#CN1CCOC(C(=O)OC)C1 + chlorine, ClCl", "type": "reverse of the chlorination of a saturated carbon", "reaction_enthalpy_kcal_per_mol": 30.8, "delta_g_kcal_per_mol": 30.1}
{"reaction": "C#CN1CCOC(C)C1 + methyl formate, COC=O -> C#CN1CCOC(C(=O)OC)C1 + methane, C", "type": "reverse of the exchange of groups with methane", "reaction_enthalpy_kcal_per_mol": -3.8, "delta_g_kcal_per_mol": -1.5}
{"reaction": "C=CN1CCOC(C(C)(C)C)C1 -> C#CN1CCOC(C(C)(C)C)C1 + hydrogen, [H][H]", "type": "reverse of the hydrogenation of the C#C bond to C=C", "reaction_enthalpy_kcal_per_mol": 46.9, "delta_g_kcal_per_mol": 37.6}
{"reaction": "C#CN1CC(C(C)(C)C)OCC1Cl + hydrogen chloride, Cl -> C#CN1CCOC(C(C)(C)C)C1 + chlorine, ClCl", "type": "reverse of the chlorination of a saturated carbon", "reaction_enthalpy_kcal_per_mol": 32.2, "delta_g_kcal_per_mol": 31.6}
{"reaction": "C#CN1CCOC(C(C)(C)CCl)C1 + hydrogen chloride, Cl -> C#CN1CCOC(C(C)(C)C)C1 + chlorine, ClCl", "type": "reverse of the chlorination of a saturated carbon", "reaction_enthalpy_kcal_per_mol": 29.1, "delta_g_kcal_per_mol": 28.4}
{"reaction": "C#CN1CCOC(C(C)C)C1 + ethane, CC -> C#CN1CCOC(C(C)(C)C)C1 + methane, C", "type": "reverse of the exchange of groups with methane", "reaction_enthalpy_kcal_per_mol": -4.9, "delta_g_kcal_per_mol": -3.4}
{"reaction": "C=CN1CCOC(C(C)=O)C1 -> C#CN1CCOC(C(C)=O)C1 + hydrogen, [H][H]", "type": "reverse of the hydrogenation of the C#C bond to C=C", "reaction_enthalpy_kcal_per_mol": 47.4, "delta_g_kcal_per_mol": 38.1}
{"reaction": "C#CN1CC(Cl)OC(C(C)=O)C1 + hydrogen chloride, Cl -> C#CN1CCOC(C(C)=O)C1 + chlorine, ClCl", "type": "reverse of the chlorination of a saturated carbon", "reaction_enthalpy_kcal_per_mol": 31.6, "delta_g_kcal_per_mol": 31.0}
{"reaction": "C#CN1CCOC(C(C)O)C1 -> C#CN1CCOC(C(C)=O)C1 + hydrogen, [H][H]", "type": "reverse of the hydrogenation of the C=O bond", "reaction_enthalpy_kcal_per_mol": 17.1, "delta_g_kcal_per_mol": 8.0}
{"reaction": "C#CN1CCOC(C(C)=NC)C1 + water, O -> C#CN1CCOC(C(C)=O)C1 + methylamine, CN", "type": "reverse of the imine formation with methylamine", "reaction_enthalpy_kcal_per_mol": 1.3, "delta_g_kcal_per_mol": 0.4}
{"reaction": "C=CN1CCOC(C(F)(F)F)C1 -> C#CN1CCOC(C(F)(F)F)C1 + hydrogen, [H][H]", "type": "reverse of the hydrogenation of the C#C bond to C=C", "reaction_enthalpy_kcal_per_mol": 47.4, "delta_g_kcal_per_mol": 38.1}
{"reaction": "C#CN1CCOC(Cl)(C(F)(F)F)C1 + hydrogen chloride, Cl -> C#CN1CCOC(C(F)(F)F)C1 + chlorine, ClCl", "type": "reverse of the chlorination of a saturated carbon", "reaction_enthalpy_kcal_per_mol": 28.5, "delta_g_kcal_per_mol": 27.5}
{"reaction": "C#CN1CC(Cl)OC(C(F)(F)F)C1 + hydrogen chloride, Cl -> C#CN1CCOC(C(F)(F)F)C1 + chlorine, ClCl", "type": "reverse of the chlorination of a saturated carbon", "reaction_enthalpy_kcal_per_mol": 31.0, "delta_g_kcal_per_mol": 30.4}
{"reaction": "C#CN1CCOC(C)C1 + fluoroform, FC(F)F -> C#CN1CCOC(C(F)(F)F)C1 + methane, C", "type": "reverse of the exchange of groups with methane", "reaction_enthalpy_kcal_per_mol": -3.3, "delta_g_kcal_per_mol": -1.6}
{"reaction": "C=CN1CCOC(C(N)=O)C1 -> C#CN1CCOC(C(N)=O)C1 + hydrogen, [H][H]", "type": "reverse of the hydrogenation of the C#C bond to C=C", "reaction_enthalpy_kcal_per_mol": 47.5, "delta_g_kcal_per_mol": 38.1}
{"reaction": "C#CN1CCOC(C(=O)O)C1 + ammonia, N -> C#CN1CCOC(C(N)=O)C1 + water, O", "type": "reverse of the hydrolysis of the C(=O)-N bond", "reaction_enthalpy_kcal_per_mol": -4.6, "delta_g_kcal_per_mol": -4.9}
{"reaction": "C#CN1CCOC(C)C1 + formamide, NC=O -> C#CN1CCOC(C(N)=O)C1 + methane, C", "type": "reverse of the exchange of groups with methane", "reaction_enthalpy_kcal_per_mol": -7.6, "delta_g_kcal_per_mol": -5.3}
{"reaction": "C#CN1CCOC(C(N)=O)C1Cl + hydrogen chloride, Cl -> C#CN1CCOC(C(N)=O)C1 + chlorine, ClCl", "type": "reverse of the chlorination of a saturated carbon", "reaction_enthalpy_kcal_per_mol": 29.2, "delta_g_kcal_per_mol": 28.4}
{"reaction": "C=CN1CCOC(C)C1 -> C#CN1CCOC(C)C1 + hydrogen, [H][H]", "type": "reverse of the hydrogenation of the C#C bond to C=C", "reaction_enthalpy_kcal_per_mol": 47.0, "delta_g_kcal_per_mol": 37.7}
{"reaction": "C#CN1CC(C)OC(Cl)C1 + hydrogen chloride, Cl -> C#CN1CCOC(C)C1 + chlorine, ClCl", "type": "reverse of the chlorination of a saturated carbon", "reaction_enthalpy_kcal_per_mol": 32.0, "delta_g_kcal_per_mol": 31.4}
{"reaction": "C#CN1CCOC(C)C1Cl + hydrogen chloride, Cl -> C#CN1CCOC(C)C1 + chlorine, ClCl", "type": "reverse of the chlorination of a saturated carbon", "reaction_enthalpy_kcal_per_mol": 31.6, "delta_g_kcal_per_mol": 30.8}
{"reaction": "C#CN1CC(C2CC2)OCC1Cl + hydrogen chloride, Cl -> C#CN1CCOC(C2CC2)C1 + chlorine, ClCl", "type": "reverse of the chlorination of a saturated carbon", "reaction_enthalpy_kcal_per_mol": 30.1, "delta_g_kcal_per_mol": 29.4}
{"reaction": "C#CN1CCOC(C2CC2)C1Cl + hydrogen chloride, Cl -> C#CN1CCOC(C2CC2)C1 + chlorine, ClCl", "type": "reverse of the chlorination of a saturated carbon", "reaction_enthalpy_kcal_per_mol": 31.7, "delta_g_kcal_per_mol": 30.9}
{"reaction": "C#CN1CCOC(CCC)C1 -> C#CN1CCOC(C2CC2)C1 + hydrogen, [H][H]", "type": "reverse of the opening of the three-membered ring with hydrogen", "reaction_enthalpy_kcal_per_mol": 36.3, "delta_g_kcal_per_mol": 28.7}
{"reaction": "C#CN1CCOC(C(C)C)C1 -> C#CN1CCOC(C2CC2)C1 + hydrogen, [H][H]", "type": "reverse of the opening of the three-membered ring with hydrogen", "reaction_enthalpy_kcal_per_mol": 36.8, "delta_g_kcal_per_mol": 28.7}